Calculated geometry (gas phase, Å, at the energy minimum)

**O=C(O)[C@@H]1CC[C@H](OCc2cccc3cccnc23)[C@H]1F, C16H16FNO3**

Rotational constants (GHz): 0.491, 0.299, 0.247

37
O=C(O)[C@@H]1CC[C@H](OCc2cccc3cccnc23)[C@H]1F C16H16FNO3
O 2.104 -0.744 0.261
C 1.956 1.512 -0.437
C -0.097 -1.647 2.736
C 0.323 -2.952 2.390
C -1.763 -0.445 -0.200
C 0.477 3.437 -0.722
O 2.271 0.811 1.862
H 2.190 -1.305 1.043
C -0.314 2.158 -0.950
H -0.831 -4.051 -1.362
N -0.768 -0.855 1.932
H 1.544 2.952 1.109
H -2.442 0.984 1.233
C 0.779 1.174 -1.360
H 0.873 -3.547 3.106
C -0.003 -3.442 1.153
C -2.117 -0.903 -1.445
F 1.145 1.475 -2.674
H 0.283 -4.441 0.851
O -0.863 1.774 0.297
C 2.111 0.533 0.704
H 0.138 -1.248 3.715
H 2.863 1.408 -1.036
H -2.751 1.427 -0.463
H 0.747 3.861 -1.688
H -1.090 2.245 -1.716
H 2.588 3.592 -0.153
C 1.724 2.960 0.038
H -2.641 -0.241 -2.123
C -1.075 -1.321 0.690
H 0.484 0.130 -1.337
H -2.082 -2.539 -2.859
C -2.033 0.971 0.227
C -0.727 -2.624 0.257
H -0.106 4.167 -0.166
C -1.793 -2.212 -1.870
C -1.101 -3.053 -1.041

**O=C(O)[C@@H]1CC[C@H](Oc2ccoc2F)[C@@H]1C(F)(F)F, C11H10F4O4**

Rotational constants (GHz): 0.731, 0.248, 0.244

29
O=C(O)[C@@H]1CC[C@H](Oc2ccoc2F)[C@@H]1C(F)(F)F C11H10F4O4
H -0.565 0.156 3.466
C -1.248 0.926 -2.429
H -1.890 -2.152 -3.259
C -0.887 -0.112 0.277
O -1.269 -0.947 -0.800
C 1.549 -0.821 -0.067
F -0.937 2.050 -1.806
H 0.548 -1.090 2.937
H -2.180 -0.671 1.918
C 2.091 0.967 2.328
O 2.630 0.323 3.186
H -1.464 0.815 0.237
H 3.553 2.106 2.103
H 0.826 1.120 -0.353
C -1.157 -0.840 1.593
C 0.601 0.297 0.322
O -1.456 1.059 -3.750
C -1.382 -0.357 -2.015
C -0.113 -0.300 2.589
C -1.711 -1.094 -3.201
H -1.942 -0.272 -5.261
C 0.699 0.733 1.798
H 0.201 1.705 1.839
O 2.664 2.033 1.735
C -1.742 -0.197 -4.210
F 1.446 -1.111 -1.367
F 2.824 -0.464 0.147
H -1.031 -1.907 1.427
F 1.342 -1.953 0.615

**O=C(O)[C@@H]1CC[C@H](Oc2ccoc2F)[C@H]1C(F)(F)F, C11H10F4O4**

Rotational constants (GHz): 0.517, 0.289, 0.252

29
O=C(O)[C@@H]1CC[C@H](Oc2ccoc2F)[C@H]1C(F)(F)F C11H10F4O4
C -0.197 0.956 -1.553
C 0.112 2.249 0.461
C 0.955 -3.297 1.817
H 1.410 0.114 -4.161
H 1.671 -2.296 0.015
O 0.951 -1.050 -2.263
F -0.183 -0.888 3.909
C 1.241 -2.258 1.000
C -0.804 0.176 -0.374
H -0.968 0.813 1.730
C 0.334 -1.521 2.883
C 0.583 0.074 -2.489
H 1.733 1.637 -0.815
O 0.966 0.216 1.295
F -2.762 -0.357 -1.561
H -0.503 -0.871 -0.408
H 0.766 2.930 -1.527
H 1.073 -4.360 1.738
H -0.793 2.851 0.389
F -2.829 -0.539 0.586
O 0.388 -2.853 2.987
H 0.793 2.718 1.168
H -0.976 1.451 -2.133
O 0.879 0.721 -3.631
C -0.261 0.846 0.900
C 0.723 2.030 -0.920
C -2.309 0.173 -0.419
F -2.826 1.411 -0.331
C 0.832 -1.075 1.706